# Bond dissociation enthalpies of O=C(O)CNCBr, computed (gas phase, 298.15 K, some bonds left out, ±0.4 kcal/mol)

bond	radicals formed	bond dissociation enthalpy (kcal/mol)
C-Br	[CH2]NCC(=O)O + [Br]	68.4
C-H	O=C(O)[CH]NCBr + [H]	82.7
C-N	[CH2]C(=O)O + [NH]CBr	83.4
C-C	O=[C]O + [CH2]NCBr	86.2
C-N	[NH]CC(=O)O + [CH2]Br	87.8
C-H	O=C(O)CN[CH]Br + [H]	97.0
N-H	O=C(O)C[N]CBr + [H]	101.6
C-O	O=[C]CNCBr + [OH]	110.5